Bond strengths, computed (isolated molecules, 298.15 K, ±0.4 kcal/mol)

O=CC1=CC1Cl

bond: radicals formed; bond dissociation enthalpy (kcal/mol)
C-C: [CH]=O + ClC1[C]=C1; 91.7
C-Cl: O=CC1=C[CH]1 + [Cl]; 75.2
C-H: O=[C]C1=CC1Cl + [H]; 84.7
C-H: O=CC1=[C]C1Cl + [H]; 109.5
C-H: O=CC1=C[C]1Cl + [H]; 99.9

O=CC1C=C1C(=O)O

C-C: [CH]=O + O=C(O)C1=C[CH]1; 79.7
C-C: O=CC1[C]=C1 + O=[C]O; 99.4
C-O: O=[C]C1=CC1C=O + [OH]; 102.2
C-H: O=[C]C1C=C1C(=O)O + [H]; 90.3
C-H: O=C[C]1C=C1C(=O)O + [H]; 91.4
C-H: O=CC1[C]=C1C(=O)O + [H]; 111.0
O-H: [O]C(=O)C1=CC1C=O + [H]; 110.5

O=[N+]([O-])C1=CC1

C-H: O=[N+]([O-])C1=[C]C1 + [H]; 113.2
C-H: O=[N+]([O-])C1=C[CH]1 + [H]; 91.1
C-N: O=[N+][O-] + [C]1=CC1; 61.8

O=[N+]([O-])C1=CC1CO

C-C: O=[N+]([O-])C1=C[CH]1 + [CH2]O; 79.1
C-O: [CH2]C1C=C1[N+](=O)[O-] + [OH]; 91.1
C-H: O=[N+]([O-])C1=[C]C1CO + [H]; 112.2
C-H: O=[N+]([O-])C1=C[C]1CO + [H]; 88.2
C-H: O=[N+]([O-])C1=CC1[CH]O + [H]; 91.3
O-H: [O]CC1C=C1[N+](=O)[O-] + [H]; 106.2
C-N: O=[N+][O-] + OCC1[C]=C1; 61.0